## Electron affinities of radicals, computed (isolated molecules, 298.15 K, from a machine-learned potential, ±0.02 eV)

| radical | anion | electron affinity (eV) |
| --- | --- | --- |
| [O]CNC(=O)C[N+](=O)[O-] | O=C(C[N+](=O)[O-])NC[O-] | 3.042 |
| O=C(C[N+](=O)[O-])[N]CO | O=C(C[N+](=O)[O-])[N-]CO | 3.729 |